# Electron affinities of radicals (calculated, gas phase, 298.15 K, machine-learned potential, ±3 kJ/mol)

radical                             anion                                electron affinity (kJ/mol)
COC1CCC(F)C[N]1                     COC1CCC(F)C[N-]1                     142.1
COC1CCC([N]C(=O)C[N+](=O)[O-])NCN1  COC1CCC([N-]C(=O)C[N+](=O)[O-])NCN1  344.6
COC1CCC(NC(=O)C[N+](=O)[O-])[N]CN1  COC1CCC(NC(=O)C[N+](=O)[O-])[N-]CN1  172.3
COC1CCC(NC(=O)C[N+](=O)[O-])NC[N]1  COC1CCC(NC(=O)C[N+](=O)[O-])NC[N-]1  174.7
COC1CCC([N]C(=O)c2cnccn2)C1         COC1CCC([N-]C(=O)c2cnccn2)C1         306.5